Computed effects of one substituent (gas phase)

**Length of the B-C bond**

| substituent | molecule | length of the B-C bond (Å) |
| --- | --- | --- |
| H | BCOC(F)(F)F | 1.551 |
| fluoromethyl | FCBCOC(F)(F)F | 1.553 |
| methoxymethyl | COCBCOC(F)(F)F | 1.554 |
| 2-hydroxyethyl | OCCBCOC(F)(F)F | 1.560 |
| isopropenyl | C=C(C)BCOC(F)(F)F | 1.563 |
| 4-aminophenyl | Nc1ccc(BCOC(F)(F)F)cc1 | 1.567 |
| dimethylamino | CN(C)BCOC(F)(F)F | 1.584 |

**Length of the C-C bond**

| substituent | molecule | length of the C-C bond (Å) |
| --- | --- | --- |
| nitro | N#Cc1cccc(C(=O)NC[N+](=O)[O-])c1 | 1.492 |
| cyano | N#CCNC(=O)c1cccc(C#N)c1 | 1.495 |
| hydroxy | N#Cc1cccc(C(=O)NCO)c1 | 1.495 |
| methylsulfonyl | CS(=O)(=O)CNC(=O)c1cccc(C#N)c1 | 1.495 |
| mercapto | N#Cc1cccc(C(=O)NCS)c1 | 1.496 |
| acetamido | CC(=O)NCNC(=O)c1cccc(C#N)c1 | 1.496 |
| bromo | N#Cc1cccc(C(=O)NCBr)c1 | 1.496 |
| chloro | N#Cc1cccc(C(=O)NCCl)c1 | 1.497 |
| trifluoromethyl | N#Cc1cccc(C(=O)NCC(F)(F)F)c1 | 1.497 |
| hydroxymethyl | N#Cc1cccc(C(=O)NCCO)c1 | 1.497 |
| fluoro | N#Cc1cccc(C(=O)NCF)c1 | 1.498 |
| ethynyl | C#CCNC(=O)c1cccc(C#N)c1 | 1.498 |
| carboxy | N#Cc1cccc(C(=O)NCC(=O)O)c1 | 1.498 |
| formyl | N#Cc1cccc(C(=O)NCC=O)c1 | 1.498 |
| methoxycarbonyl | COC(=O)CNC(=O)c1cccc(C#N)c1 | 1.498 |
| acetoxy | CC(=O)OCNC(=O)c1cccc(C#N)c1 | 1.498 |
| acetyl | CC(=O)CNC(=O)c1cccc(C#N)c1 | 1.499 |
| carbamoyl | N#Cc1cccc(C(=O)NCC(N)=O)c1 | 1.499 |
| phenyl | N#Cc1cccc(C(=O)NCc2ccccc2)c1 | 1.499 |
| methylthio | CSCNC(=O)c1cccc(C#N)c1 | 1.499 |
| amino | N#Cc1cccc(C(=O)NCN)c1 | 1.499 |
| vinyl | C=CCNC(=O)c1cccc(C#N)c1 | 1.500 |
| H | CNC(=O)c1cccc(C#N)c1 | 1.500 |
| methyl | CCNC(=O)c1cccc(C#N)c1 | 1.500 |
| ethyl | CCCNC(=O)c1cccc(C#N)c1 | 1.500 |
| cyclopropyl | N#Cc1cccc(C(=O)NCC2CC2)c1 | 1.500 |
| methoxy | COCNC(=O)c1cccc(C#N)c1 | 1.500 |
| tert-butyl | CC(C)(C)CNC(=O)c1cccc(C#N)c1 | 1.501 |
| isopropyl | CC(C)CNC(=O)c1cccc(C#N)c1 | 1.501 |
| aminomethyl | N#Cc1cccc(C(=O)NCCN)c1 | 1.501 |
| dimethylamino | CN(C)CNC(=O)c1cccc(C#N)c1 | 1.501 |

| substituent | molecule | length of the C-C bond (Å) |
| --- | --- | --- |
| methoxy | COC(=O)C(=O)c1ccc(Cl)cc1 | 1.530 |
| H | O=CC(=O)c1ccc(Cl)cc1 | 1.531 |
| methoxymethyl | COCC(=O)C(=O)c1ccc(Cl)cc1 | 1.533 |
| methyl | CC(=O)C(=O)c1ccc(Cl)cc1 | 1.537 |
| allyl | C=CCC(=O)C(=O)c1ccc(Cl)cc1 | 1.538 |
| bromo | O=C(Br)C(=O)c1ccc(Cl)cc1 | 1.538 |